Bond dissociation enthalpy by substituent, computed (gas phase, 298.15 K, from a machine-learned potential, ±0.4 kcal/mol)

substituent,molecule,product,bond dissociation enthalpy (kcal/mol)
4-(trifluoromethyl)phenyl,COCC=C=Cc1ccc(C(F)(F)F)cc1,COCC=C=[C]c1ccc(C(F)(F)F)cc1 + [H],87.1
methyl,CC=C=CCOC,C[C]=C=CCOC + [H],87.5
cyclobutyl,COCC=C=CC1CCC1,COCC=C=[C]C1CCC1 + [H],88.0
amino,COCC=C=CN,COCC=C=[C]N + [H],89.5
H,C=C=CCOC,[CH]=C=CCOC + [H],90.5
oxiranyl,COCC=C=CC1CO1,COCC=C=[C]C1CO1 + [H],90.7
hydroxy,COCC=C=CO,COCC=C=[C]O + [H],96.4
phenoxy,COCC=C=COc1ccccc1,COCC=C=[C]Oc1ccccc1 + [H],96.5
fluoro,COCC=C=CF,COCC=C=[C]F + [H],103.7

substituent,molecule,product,bond dissociation enthalpy (kcal/mol)
vinyl,C=CCC(O)(OC)N(C)C,[CH2]C=C + CO[C](O)N(C)C,73.0
chloro,COC(O)(CCl)N(C)C,CO[C](O)N(C)C + [CH2]Cl,84.5
H,COC(C)(O)N(C)C,CO[C](O)N(C)C + [CH3],87.1
nitro,COC(O)(C[N+](=O)[O-])N(C)C,CO[C](O)N(C)C + [CH2][N+](=O)[O-],87.3
2-hydroxyethyl,COC(O)(CCCO)N(C)C,CO[C](O)N(C)C + [CH2]CCO,88.0
methoxymethyl,COCCC(O)(OC)N(C)C,[CH2]COC + CO[C](O)N(C)C,89.9